# Isomers (computed, isolated molecules, 298.15 K)

## C7H10O (±0.8 kJ/mol)

isomer: relative enthalpy (kJ/mol)
- C#C/C=C\CCOC: 0
- C#C/C=C/CCOC: 2

## C10H14O2S (±2 kJ/mol)

- COCCSCOc1ccccc1: 106
- C=C[C@@H](S/C=C\CC(=O)O)C1CC1: 141
- CC(C)c1cccc(S(C)(=O)=O)c1: 4
- CS(=O)(=O)[C@H]1C=C[C@H](C2CC2)C=C1: 175
- CSC[C@@H](O)[C@@H](O)c1ccccc1: 0